Bond dissociation enthalpies (calculated, isolated molecules, 298.15 K, some bonds left out, from a machine-learned potential, ±2 kJ/mol)

**C=CCNC(S)C(=O)O**

| bond | radicals formed | bond dissociation enthalpy (kJ/mol) |
| --- | --- | --- |
| C-H | [CH]=CCNC(S)C(=O)O + hydrogen atom ([H]) | 466.5 |
| C-O | C=CCNC(S)[C]=O + hydroxyl radical ([OH]) | 458.6 |
| C-H | C=[C]CNC(S)C(=O)O + hydrogen atom ([H]) | 457.0 |
| N-H | C=CC[N]C(S)C(=O)O + hydrogen atom ([H]) | 410.6 |
| C-C | vinyl radical ([CH]=C) + [CH2]NC(S)C(=O)O | 401.1 |
| S-H | C=CCNC([S])C(=O)O + hydrogen atom ([H]) | 371.7 |
| C-C | C=CCN[CH]S + O=[C]O | 339.3 |
| C-H | C=C[CH]NC(S)C(=O)O + hydrogen atom ([H]) | 328.8 |
| C-H | C=CCN[C](S)C(=O)O + hydrogen atom ([H]) | 328.2 |
| C-N | allyl radical ([CH2]C=C) + [NH]C(S)C(=O)O | 291.2 |
| C-N | C=CC[NH] + O=C(O)[CH]S | 289.6 |
| C-S | C=CCN[CH]C(=O)O + sulfanyl radical ([SH]) | 226.8 |

**O=C(O)CC(=O)C1CO1**

| bond | radicals formed | bond dissociation enthalpy (kJ/mol) |
| --- | --- | --- |
| O-H | [O]C(=O)CC(=O)C1CO1 + hydrogen atom ([H]) | 463.1 |
| C-O | O=[C]CC(=O)C1CO1 + hydroxyl radical ([OH]) | 456.3 |
| C-H | O=C(O)CC(=O)C1[CH]O1 + hydrogen atom ([H]) | 434.8 |
| C-H | O=C(O)CC(=O)[C]1CO1 + hydrogen atom ([H]) | 405.8 |
| C-H | O=C(O)[CH]C(=O)C1CO1 + hydrogen atom ([H]) | 381.4 |
| C-C | O=[C]CC(=O)O + [CH]1CO1 | 375.5 |
| C-C | O=[C]O + [CH2]C(=O)C1CO1 | 351.8 |
| C-C | [CH2]C(=O)O + O=[C]C1CO1 | 334.3 |

**CC#CCC(=C=O)CO**

| bond | radicals formed | bond dissociation enthalpy (kJ/mol) |
| --- | --- | --- |
| C-C | methyl radical ([CH3]) + [C]#CCC(=C=O)CO | 526.6 |
| C-C | [C]#CC + [CH2]C(=C=O)CO | 473.6 |
| O-H | CC#CCC(=C=O)C[O] + hydrogen atom ([H]) | 444.0 |
| C-H | [CH2]C#CCC(=C=O)CO + hydrogen atom ([H]) | 382.1 |
| C-C | CC#CC[C]=C=O + [CH2]O | 374.6 |
| C-H | CC#CCC(=C=O)[CH]O + hydrogen atom ([H]) | 370.2 |
| C-O | [CH2]C(=C=O)CC#CC + hydroxyl radical ([OH]) | 353.8 |
| C-H | CC#C[CH]C(=C=O)CO + hydrogen atom ([H]) | 331.4 |
| C-C | [CH2]C#CC + O=C=[C]CO | 327.9 |